Reaction enthalpies from bond strengths (calculated, isolated molecules, 298.15 K, bond dissociation enthalpies in kcal/mol, ±0.6 kcal/mol)

C=Cc1cccc(S(=O)(=O)NCN)c1 + Cl (hydrogen chloride) → C=Cc1cc(S(=O)(=O)NCN)ccc1Cl + [H][H] (hydrogen)
Broken: C-H in C=Cc1cccc(S(=O)(=O)NCN)c1 113.3, Cl-H in Cl (hydrogen chloride) 103.0
Formed: C-Cl in C=Cc1cc(S(=O)(=O)NCN)ccc1Cl 96.4, H-H in [H][H] (hydrogen) 104.1
ΔH = 216.3 - 200.5 = 15.8 kcal/mol

N#CCC1=NOCC1 + OO (hydrogen peroxide) → N#CO + OCC1=NOCC1
Broken: C-C in N#CCC1=NOCC1 104.4, O-O in OO (hydrogen peroxide) 50.1
Formed: C-O in N#CO 117.6, C-O in OCC1=NOCC1 79.4
ΔH = 154.5 - 197.0 = -42.5 kcal/mol